Conformers of S[C@@H]1CCCc2cnccc2[C@@H]1CCCc1nnon1, calculated (gas phase, atoms numbered as in the SMILES, hydrogens last, machine-learned potential, ±0.1 kcal/mol):

conformer: shape | energy above the lowest (kcal/mol)
- 1: H21-S1-C2-C3 178°; C11-C12-C13-C14 61°; C12-C13-C14-C15 57°; C13-C14-C15-C16 51°; C14-C15-C16-N17 62° | 0.00
- 2: H21-S1-C2-C3 71°; C11-C12-C13-C14 66°; C12-C13-C14-C15 179°; C13-C14-C15-C16 61°; C14-C15-C16-N17 52° | 0.16
- 3: H21-S1-C2-C3 71°; C11-C12-C13-C14 163°; C12-C13-C14-C15 -179°; C13-C14-C15-C16 -64°; C14-C15-C16-N17 -63° | 0.47
- 4: H21-S1-C2-C3 72°; C11-C12-C13-C14 165°; C12-C13-C14-C15 -175°; C13-C14-C15-C16 66°; C14-C15-C16-N17 68° | 0.61
- 5: H21-S1-C2-C3 71°; C11-C12-C13-C14 165°; C12-C13-C14-C15 -176°; C13-C14-C15-C16 -176°; C14-C15-C16-N17 64° | 0.76